Enthalpies of isomers, calculated (isolated molecules, 298.15 K):

C15H13ClN6S2 (±4 kJ/mol):

isomer: ΔH relative to the lowest isomer listed (kJ/mol)
- CCSc1nsc(/C=N/c2cccc(/N=N/c3ccc[nH]3)c2Cl)n1: 0.0
- CSc1ccnc2c1ncn2C#Cc1nnccc1N[C@@H](Cl)SC: 97.9

C9H14N2O2 (±1 kJ/mol):

- C=C[C@@H]1C[C@]2(C(=O)O)CCN[C@@H]2N1: 0.0
- C=C[C@@H]1C[C@@]2(C(=O)O)CCN[C@H]2N1: 0.4
- C=C[C@@H]1C[C@@]2(C(=O)O)CCN[C@@H]2N1: 60.4
- C=C[C@@H]1C[C@]2(C(=O)O)CCN[C@H]2N1: 60.8

C4H6FNO2 (±0.8 kJ/mol):

- NC(=O)/C=C/[C@@H](O)F: 0.0
- NC(=O)/C=C\[C@@H](O)F: 0.7